Computed forces (±0.2 kcal/mol/Å), one bond to hydrogen stretched or pressed. Atoms in the order of the SMILES, hydrogens last

molecule                             bond     relaxed length (Å)  length (Å)  force on H, away from its neighbour (kcal/mol/Å)  energy above the relaxed shape (kcal/mol)
CON[C@@H](C(=O)O)C(F)F               O7–H16   0.965               0.889       115.3                                             4.0
C/C=C(/C)c1ccccc1                    C6–H18   1.083               0.953       152.0                                             8.6
CC#CC(=O)CCC(=O)SC                   C11–H19  1.087               0.956       150.3                                             8.6
C=C[C@@H](N/C=C/C(C)(C)C)[S@@](C)=O  C10–H29  1.091               1.200       -60.6                                             3.7